Calculated conformers (gas phase, atoms numbered as in the SMILES, hydrogens last, from a machine-learned potential, ±0.1 kcal/mol)

**N#CC/C=N/OC(=O)CCC(=O)O**

conformer: shape, ΔE (kcal/mol)
1: C2-C3-C4-N5 126°; C4-N5-O6-C7 -170°; N5-O6-C7-O8 5°; O6-C7-C9-C10 -161°; C7-C9-C10-C11 67°, 0.00
2: C2-C3-C4-N5 128°; C4-N5-O6-C7 174°; N5-O6-C7-O8 -2°; O6-C7-C9-C10 162°; C7-C9-C10-C11 -67°, 0.25
3: C2-C3-C4-N5 126°; C4-N5-O6-C7 180°; N5-O6-C7-O8 1°; O6-C7-C9-C10 179°; C7-C9-C10-C11 180°, 0.88
4: C2-C3-C4-N5 124°; C4-N5-O6-C7 178°; N5-O6-C7-O8 179°; O6-C7-C9-C10 -179°; C7-C9-C10-C11 -179°, 1.32

**O=C(O)CC(=O)Nc1cccc([N+](=O)[O-])c1**

1: O1-C2-O3-H17 1°; O1-C2-C4-C5 17°; C2-C4-C5-O6 168°; C4-C5-N7-C8 -179°; C5-N7-C8-C9 0°; hydrogen bond N7-H···O1 1.88 Å, 0.00
2: O1-C2-O3-H17 -1°; O1-C2-C4-C5 -27°; C2-C4-C5-O6 -160°; C4-C5-N7-C8 178°; C5-N7-C8-C9 178°; hydrogen bond N7-H···O1 1.90 Å, 0.55
3: O1-C2-O3-H17 0°; O1-C2-C4-C5 1°; C2-C4-C5-O6 180°; C4-C5-N7-C8 180°; C5-N7-C8-C9 -180°; hydrogen bond N7-H···O1 1.87 Å, 0.59
4: O1-C2-O3-H17 1°; O1-C2-C4-C5 -108°; C2-C4-C5-O6 133°; C4-C5-N7-C8 -177°; C5-N7-C8-C9 -4°, 2.70
5: O1-C2-O3-H17 -180°; O1-C2-C4-C5 -179°; C2-C4-C5-O6 -1°; C4-C5-N7-C8 180°; C5-N7-C8-C9 0°; hydrogen bond O3-H···O6 1.70 Å, 3.06

**CCC(=O)C(=O)SC**

1: C1-C2-C3-O4 0°; C2-C3-C5-O6 0°; C3-C5-S7-C8 -180°, 0.00
2: C1-C2-C3-O4 -99°; C2-C3-C5-O6 5°; C3-C5-S7-C8 -180°, 0.88